**Computed bond lengths and angles (gas phase, atoms numbered as in the SMILES, hydrogens last)**

CC(C)(C)CC[C@@H](C#N)CC(=O)O:

bond: length (Å)
C1-C2: 1.527
C2-C3: 1.528
C2-C4: 1.527
C2-C5: 1.535
C5-C6: 1.522
C6-C7: 1.533
C7-C8: 1.467
C8#N9: 1.157
C7-C10: 1.528
C10-C11: 1.505
C11=O12: 1.203
C11-O13: 1.345

angle: value (degrees)
C1-C2-C3: 109.7
C1-C2-C4: 108.9
C1-C2-C5: 110.9
C3-C2-C4: 108.9
C3-C2-C5: 110.8
C4-C2-C5: 107.6
C2-C5-C6: 115.9
C5-C6-C7: 112.1
C6-C7-C8: 110.4
C6-C7-C10: 112.4
C8-C7-C10: 109.2
C7-C8-N9: 178.7
C7-C10-C11: 111.6
C10-C11-O12: 125.7

CC(C)(C)CC[C@@H](CC(F)(F)F)C1CC1:

bond: length (Å)
C1-C2: 1.527
C2-C3: 1.527
C2-C4: 1.528
C2-C5: 1.537
C5-C6: 1.524
C6-C7: 1.534
C7-C8: 1.531
C8-C9: 1.503
C9-F10: 1.341
C9-F11: 1.342
C9-F12: 1.341
C7-C13: 1.511
C13-C14: 1.502
C14-C15: 1.506
C15-C13: 1.499

angle: value (degrees)
C1-C2-C3: 109.7
C1-C2-C4: 108.8
C1-C2-C5: 110.8
C3-C2-C4: 108.8
C3-C2-C5: 111.0
C4-C2-C5: 107.7
C2-C5-C6: 115.8
C5-C6-C7: 114.5
C6-C7-C8: 114.9
C6-C7-C13: 112.0
C8-C7-C13: 108.3
C7-C8-C9: 115.4
C8-C9-F10: 111.0
C8-C9-F11: 113.0